## Computed proton affinities of C=CN (gas phase, 298.15 K, machine-learned potential, ±1.5 kJ/mol)

| ion formed | atom | proton affinity (kJ/mol) |
| --- | --- | --- |
| C=C[NH3+] | N | 860.2 |